## Computed electron affinities of radicals (gas phase, 298.15 K, ±2 kJ/mol)

{"radical": "CC(=O)CC=N[CH]C#N", "anion": "CC(=O)CC=N[CH-]C#N", "electron_affinity_kj_per_mol": 205}
{"radical": "[CH2]C(=O)CC=NCC#N", "anion": "[CH2-]C(=O)CC=NCC#N", "electron_affinity_kj_per_mol": 233}
{"radical": "CC(=O)[CH]C=NCC#N", "anion": "CC(=O)[CH-]C=NCC#N", "electron_affinity_kj_per_mol": 268}